Computed electron affinities of radicals (gas phase, 298.15 K, from a machine-learned potential, ±0.5 kcal/mol)

| radical | anion | electron affinity (kcal/mol) |
| --- | --- | --- |
| [NH]Cc1c[nH]c(S)n1 | [NH-]Cc1c[nH]c(S)n1 | 21.4 |
| NCC1=C[N]C(S)=N1 | NCc1c[n-]c(S)n1 | 59.9 |
| NCc1c[nH]c([S])n1 | NCc1c[nH]c([S-])n1 | 56.7 |
| NCC1=NC(Br)=C[N]1 | NCc1nc(Br)c[n-]1 | 68.1 |
| NCc1nc(C([O])=O)c[nH]1 | NCc1nc(C(=O)[O-])c[nH]1 | 74.8 |
| NCC1=NC(C(=O)O)=C[N]1 | NCc1nc(C(=O)O)c[n-]1 | 81.9 |
| NCC1=NC(C(F)(F)F)=C[N]1 | NCc1nc(C(F)(F)F)c[n-]1 | 78.3 |